Computed geometry (isolated molecules, Å, at the energy minimum):

20
C6H9NO4
O -3.573 -1.705 0.651
C -1.955 -0.132 0.083
H 1.869 0.890 1.354
H 1.264 1.888 0.040
C -0.793 0.287 0.963
C -1.351 -0.129 -1.329
O -1.957 -0.188 -2.354
H 0.749 -1.096 0.322
O -0.016 -0.021 -1.242
H 3.633 1.177 -0.389
C 1.602 0.881 0.294
H 2.550 0.505 -1.609
C 2.804 0.490 -0.552
H -2.844 0.485 0.132
H -0.796 -0.198 1.936
N -2.398 -1.528 0.392
H 3.144 -0.514 -0.300
H -0.841 1.366 1.107
C 0.440 -0.068 0.132
O -1.530 -2.390 0.370
SMILES: CC[C@H]1C[C@H]([N+](=O)[O-])C(=O)O1

18
C6H10O2
C 1.817 1.014 -0.384
H -0.669 -0.489 1.750
C 0.749 1.977 -0.861
H -1.414 1.571 -0.913
H -1.973 -0.809 0.617
H -0.715 1.717 0.704
H -0.352 -0.567 -1.267
H -1.064 -2.953 1.517
O 2.997 1.191 -0.309
C -0.520 -2.400 0.753
O 1.234 -0.160 -0.032
C -0.531 1.368 -0.312
C -0.189 -0.118 -0.282
C -0.899 -0.927 0.777
H -0.756 -2.845 -0.214
H 0.545 -2.527 0.932
H 0.767 1.973 -1.952
H 0.973 2.984 -0.522
SMILES: CC[C@H]1CCC(=O)O1

21
C7H10N2O2
H -0.285 0.104 3.113
H 0.745 -1.585 -0.565
H 0.377 1.999 -2.329
O -1.156 1.024 0.150
N 0.305 -0.553 1.219
C 1.135 1.023 -0.518
N 0.536 -0.951 -3.364
O -2.198 1.282 -1.815
H -0.232 -1.649 2.905
H 0.329 1.464 1.466
C -1.196 1.136 -1.184
C 0.232 1.087 -1.753
C 0.194 0.744 0.664
H -1.573 -0.718 2.211
H 1.903 0.260 -0.588
H 1.623 1.982 -0.369
C 0.070 -1.646 0.285
H 0.268 -2.584 0.798
C -0.499 -0.710 2.423
H -0.962 -1.669 -0.085
C 0.384 -0.043 -2.665
SMILES: CN(C)[C@H]1C[C@@H](C#N)C(=O)O1

21
C7H10N2O2
C -0.681 1.312 -1.549
O 2.193 -0.549 0.328
N -1.132 0.689 -0.312
H -0.584 -2.243 -0.197
H -0.338 0.558 -2.254
C 1.256 0.440 0.479
H 2.145 -2.377 -0.577
H 0.123 2.040 -1.391
H -1.527 1.824 -2.002
C -0.146 -0.157 0.316
O 1.569 1.573 0.677
C -1.665 1.690 0.605
H -2.492 2.203 0.118
H 0.204 -1.308 -1.479
H -0.496 -0.383 1.328
H -0.918 2.433 0.904
C 1.472 -2.542 1.398
C 1.540 -1.807 0.123
N 1.379 -3.123 2.393
C 0.145 -1.467 -0.405
H -2.048 1.196 1.497
SMILES: CN(C)[C@H]1C[C@H](C#N)OC1=O

21
C7H10N2O2
H -1.557 -1.039 1.035
O 2.084 -0.130 0.830
H 2.153 1.927 0.870
H -2.144 -0.825 -2.519
H -0.866 0.348 -2.838
N 1.855 1.245 3.919
C -1.133 -0.528 -2.248
H -0.447 -1.344 -2.494
C 1.302 -0.578 -0.199
C 1.574 1.118 1.318
C 0.108 1.174 0.886
H -0.885 -2.188 -0.140
C 0.143 0.400 -0.426
H -0.252 2.192 0.777
C 1.753 1.170 2.771
H -2.546 -1.588 -0.308
N -1.114 -0.180 -0.831
O 1.545 -1.592 -0.778
C -1.534 -1.313 -0.018
H -0.511 0.658 1.617
H 0.472 1.071 -1.226
SMILES: CN(C)[C@H]1C[C@@H](C#N)OC1=O

23
C7H11NO4
O 1.468 -1.794 2.153
H -1.179 -2.680 0.548
H -0.161 0.933 -2.653
C -0.429 -1.904 0.669
N -0.209 1.538 -0.606
C 0.891 -0.729 -0.784
C 0.164 0.316 0.069
H 0.852 0.572 0.877
H 1.693 2.092 -1.406
O 0.471 -1.979 -0.430
O -0.463 -2.675 2.896
H -1.324 -0.133 1.616
H -1.855 -0.453 -0.038
C -0.849 1.331 -1.898
H -1.692 0.650 -1.801
H 0.538 3.410 -1.120
H -1.236 2.286 -2.249
H 0.057 -2.729 3.708
O 1.680 -0.552 -1.662
H 1.346 2.642 0.247
C 0.331 -2.123 1.961
C -1.004 -0.483 0.639
C 0.911 2.463 -0.735
SMILES: CN(C)[C@H]1C[C@H](C(=O)O)OC1=O